# Geometry and vibrations (calculated, gas phase, Å, at the energy minimum)

## O=C=C(CCCl)Oc1ccccc1, C10H9ClO2

22
C10H9ClO2
H -2.910 -0.578 -1.272
C -0.866 -0.148 -0.814
C 1.352 1.382 0.045
Cl -1.316 2.435 1.652
C 1.314 1.726 1.497
H -1.033 0.911 -0.688
O 1.521 0.052 -0.321
H -2.542 -3.009 -1.560
O 1.365 3.107 -1.746
C 0.011 1.369 2.194
C 0.623 -2.054 -0.802
C 1.364 2.296 -0.911
C -0.438 -2.884 -1.134
H -0.265 -3.943 -1.258
H 0.097 1.507 3.267
H 1.512 2.790 1.631
C 0.399 -0.690 -0.641
H 2.122 1.179 1.992
H 1.623 -2.440 -0.666
C -1.717 -2.360 -1.303
H -0.295 0.349 1.981
C -1.922 -0.997 -1.142

Harmonic vibrations (cm^-1): 28, 34, 54, 83, 113, 170, 192, 239, 320, 375, 401, 420, 468, 501, 516, 602, 620, 662, 689, 704, 760, 770, 839, 842, 910, 914, 966, 984, 1000, 1017, 1043, 1044, 1100, 1155, 1170, 1186, 1222, 1241, 1262, 1326, 1327, 1351, 1364, 1427, 1460, 1490, 1493, 1526, 1642, 1648, 2186, 3030, 3088, 3099, 3155, 3186, 3194, 3206, 3213, 3218
Zero-point energy: 104.7 kcal/mol
Entropy at 298.15 K (vibrations below 60 cm^-1 counted as 60): 462.6 J/(mol K)
Rotational constants (GHz): 0.966, 0.492, 0.414

## O=C=C(CCCl)c1ccncc1, C9H8ClNO

20
C9H8ClNO
H -1.892 -1.201 -1.485
C -0.258 1.292 1.555
C -0.227 -0.624 -0.224
H -0.611 -2.903 -2.701
H 1.679 -0.390 0.779
C -0.852 -1.366 -1.233
N 1.158 -2.605 -1.695
H 2.793 -2.119 -0.551
Cl -0.419 3.534 0.018
H 1.127 2.947 1.675
C 1.117 -0.911 0.018
C 1.750 -1.895 -0.735
H 0.378 0.684 2.203
C -0.131 -2.325 -1.921
O -3.354 0.772 0.115
C 0.596 2.377 0.919
H -1.000 1.763 2.199
C -0.937 0.399 0.547
C -2.224 0.605 0.309
H 1.307 1.966 0.207

Harmonic vibrations (cm^-1): 28, 59, 67, 116, 125, 176, 264, 320, 384, 398, 436, 467, 517, 584, 666, 679, 694, 714, 749, 825, 867, 912, 926, 975, 1003, 1006, 1034, 1064, 1096, 1119, 1186, 1234, 1249, 1251, 1293, 1331, 1363, 1368, 1417, 1453, 1484, 1491, 1535, 1597, 1642, 2175, 3042, 3089, 3102, 3154, 3169, 3170, 3186, 3201
Zero-point energy: 95.0 kcal/mol
Entropy at 298.15 K (vibrations below 60 cm^-1 counted as 60): 440.6 J/(mol K)
Rotational constants (GHz): 1.324, 0.506, 0.418

## O=C=C(CCF)Oc1ccccc1, C10H9FO2

22
C10H9FO2
H -2.979 2.702 0.984
C -2.333 -0.564 0.384
C -1.065 -0.450 -0.185
C -3.028 0.561 0.807
H 2.793 -1.372 1.762
H -2.771 -1.545 0.492
H 3.272 -1.183 -0.680
C 1.441 -0.555 -2.392
C 2.580 -0.494 -0.195
H 3.157 0.379 0.125
C -1.186 1.949 0.100
H -0.526 -1.329 -0.504
H 1.234 -0.553 1.504
O 0.749 1.047 -0.858
C 2.008 -1.162 1.037
F 1.432 -2.375 0.682
C -0.501 0.811 -0.315
H -4.010 0.461 1.246
O 1.352 -1.015 -3.457
C -2.448 1.819 0.660
H -0.718 2.915 -0.023
C 1.545 -0.047 -1.175

Harmonic vibrations (cm^-1): 34, 45, 58, 89, 125, 178, 204, 244, 347, 377, 409, 420, 481, 509, 526, 603, 620, 663, 704, 764, 771, 832, 842, 873, 914, 984, 989, 1000, 1017, 1043, 1054, 1100, 1102, 1170, 1185, 1210, 1238, 1262, 1284, 1326, 1352, 1362, 1416, 1432, 1460, 1491, 1522, 1527, 1641, 1648, 2186, 3034, 3065, 3094, 3123, 3186, 3194, 3206, 3213, 3219
Zero-point energy: 105.7 kcal/mol
Entropy at 298.15 K (vibrations below 60 cm^-1 counted as 60): 455.1 J/(mol K)
Rotational constants (GHz): 1.176, 0.550, 0.480

## O=C=C(CCO)[C@H]1CO1, C6H8O3

17
C6H8O3
H 0.591 -3.099 1.025
H -1.999 1.095 -0.462
C -0.316 1.822 0.654
C -0.345 -0.241 -0.773
O 0.706 -0.913 -2.916
H -0.656 1.307 1.558
C -0.294 -1.195 0.354
H -0.673 2.849 0.704
C 0.221 -0.593 -1.909
H 1.410 0.988 0.803
O 1.092 1.877 0.613
O 0.780 -1.003 1.309
C -0.913 1.146 -0.580
H -0.705 1.753 -1.460
C 0.779 -2.177 0.493
H 1.560 -2.212 -0.257
H -1.238 -1.404 0.845

Harmonic vibrations (cm^-1): 60, 92, 128, 140, 176, 244, 292, 418, 458, 496, 524, 574, 668, 722, 801, 865, 897, 962, 1011, 1053, 1100, 1108, 1160, 1168, 1201, 1231, 1256, 1286, 1352, 1408, 1424, 1431, 1439, 1482, 1514, 1531, 2183, 3018, 3027, 3094, 3106, 3115, 3139, 3212, 3776
Zero-point energy: 84.8 kcal/mol
Entropy at 298.15 K (vibrations below 60 cm^-1 counted as 60): 394.7 J/(mol K)
Rotational constants (GHz): 1.916, 1.487, 1.033

## O=C=C(CCO)CCCl, C6H9ClO2

18
C6H9ClO2
C -0.057 1.120 1.693
H -1.876 0.366 -0.284
H 1.805 1.602 0.757
H 0.217 1.530 2.661
C 0.239 -1.308 -0.505
H 0.834 -1.974 -1.133
C 1.158 0.720 -1.531
Cl -0.980 2.397 0.844
O -2.073 -0.572 -0.189
H -0.741 0.286 1.823
H 1.744 0.021 1.518
O 1.419 1.282 -2.517
H 0.247 -1.731 0.501
H -1.576 -2.320 -1.048
C 0.873 0.068 -0.424
H -1.215 -0.910 -2.045
C 1.176 0.723 0.900
C -1.194 -1.300 -1.022

Harmonic vibrations (cm^-1): 46, 59, 103, 136, 144, 199, 235, 326, 353, 462, 482, 492, 555, 670, 684, 710, 858, 906, 921, 981, 1043, 1056, 1101, 1166, 1191, 1235, 1237, 1267, 1339, 1353, 1366, 1399, 1413, 1439, 1474, 1480, 1490, 1512, 2174, 3012, 3022, 3033, 3084, 3089, 3097, 3098, 3159, 3784
Zero-point energy: 90.7 kcal/mol
Entropy at 298.15 K (vibrations below 60 cm^-1 counted as 60): 417.8 J/(mol K)
Rotational constants (GHz): 1.421, 1.111, 0.850

## O=C=C(CCO)Cc1ccc(Cl)cc1, C11H11ClO2

25
C11H11ClO2
H 2.400 -0.190 2.091
C 0.788 1.473 0.345
H 1.405 -2.419 1.868
C 1.114 -1.633 1.172
C -0.547 0.917 -0.104
H 0.436 -1.636 -0.640
O 3.410 0.858 -1.847
C -0.715 0.450 -1.409
C -3.002 -0.095 -0.950
H 0.975 2.411 -0.180
H 3.153 -1.113 0.796
H -1.525 1.229 1.778
Cl -4.525 -0.727 -1.475
H 0.733 1.719 1.408
H -3.704 0.327 1.028
O 0.871 -2.271 -0.065
C -1.635 0.872 0.763
C 2.236 -0.603 1.091
C 2.724 0.697 -0.919
C -1.935 -0.056 -1.839
H 0.118 0.481 -2.101
H -2.062 -0.416 -2.849
C 1.951 0.529 0.132
H 0.201 -1.171 1.557
C -2.864 0.367 0.350

Harmonic vibrations (cm^-1): 24, 37, 49, 61, 113, 138, 163, 218, 246, 289, 311, 333, 357, 368, 416, 438, 502, 510, 545, 640, 659, 674, 716, 772, 819, 844, 846, 864, 916, 959, 972, 985, 1034, 1053, 1098, 1121, 1122, 1179, 1188, 1198, 1221, 1246, 1261, 1301, 1320, 1348, 1357, 1399, 1419, 1434, 1440, 1473, 1481, 1514, 1530, 1620, 1645, 2174, 3016, 3029, 3034, 3080, 3089, 3103, 3171, 3176, 3212, 3213, 3807
Zero-point energy: 122.8 kcal/mol
Entropy at 298.15 K (vibrations below 60 cm^-1 counted as 60): 493.1 J/(mol K)
Rotational constants (GHz): 1.144, 0.311, 0.298